## Enthalpies of isomers of C8H16ClF (computed, isolated molecules, 298.15 K, machine-learned potential, ±0.5 kcal/mol)

{"isomer": "CC(C)(C)[C@@H](Cl)CCCF", "enthalpy_above_the_lowest_of_these_kcal_per_mol": 0.3}
{"isomer": "CC(C)(C)CC[C@@H](F)CCl", "enthalpy_above_the_lowest_of_these_kcal_per_mol": 0.0}